Computed isomers (isolated molecules, 298.15 K, from a machine-learned potential, ±1 kJ/mol)

**C10H20N2O**

isomer	relative enthalpy (kJ/mol)
CC(=O)N[C@H]1CCC[C@H](C(C)C)N1	0.3
CC(=O)N[C@H]1CCC[C@@H](C(C)C)N1	0.0

**C7H13N3O3S**

isomer	relative enthalpy (kJ/mol)
C[C@H](/C(=N\O)[C@H]1CNCSC1)[N+](=O)[O-]	4.9
C[C@H](/C(=N/O)[C@H]1CNCSC1)[N+](=O)[O-]	4.7
C[C@H](/C(=N/O)[C@@H]1CNCSC1)[N+](=O)[O-]	1.9
C[C@H](/C(=N\O)[C@@H]1CNCSC1)[N+](=O)[O-]	0.0